## Acidities (computed, gas phase, 298.15 K, ±0.02 eV)

### N#Cc1cc(C(=O)O)nc(C#N)n1

ion formed: atom, deprotonation enthalpy (eV)
- N#Cc1cc(C(=O)[O-])nc(C#N)n1: O, 13.785

### N#Cc1cc(C(F)(F)F)nc(S)n1

- N#Cc1cc(C(F)(F)F)nc([S-])n1: S, 13.865